Enthalpies of homolysis, calculated (gas phase, 298.15 K, ±1.9 kJ/mol)

OC(Cl)c1ccco1:

bond	radicals formed	enthalpy of homolysis (kJ/mol)
C-Cl	O[CH]c1ccco1 + chlorine atom ([Cl])	283
C-O	hydroxyl radical ([OH]) + Cl[CH]c1ccco1	341
C-H	O[C](Cl)c1ccco1 + hydrogen atom ([H])	354
C-C	O[CH]Cl + [c]1ccco1	446
O-H	[O]C(Cl)c1ccco1 + hydrogen atom ([H])	449
C-H	OC(Cl)c1c[c]co1 + hydrogen atom ([H])	503
C-H	OC(Cl)c1cc[c]o1 + hydrogen atom ([H])	504
C-H	OC(Cl)c1[c]cco1 + hydrogen atom ([H])	504

silylbenzene ([SiH3]c1ccccc1):

bond	radicals formed	enthalpy of homolysis (kJ/mol)
Si-H	[SiH2]c1ccccc1 + hydrogen atom ([H])	377
C-Si	[SiH3] + phenyl radical ([c]1ccccc1)	408
C-H	[SiH3]c1[c]cccc1 + hydrogen atom ([H])	466
C-H	[SiH3]c1c[c]ccc1 + hydrogen atom ([H])	470
C-H	[SiH3]c1cc[c]cc1 + hydrogen atom ([H])	471

Fc1coc(F)n1:

bond	radicals formed	enthalpy of homolysis (kJ/mol)
C-H	Fc1[c]oc(F)n1 + hydrogen atom ([H])	521
C-F	fluorine atom ([F]) + Fc1n[c]co1	542
C-F	Fc1co[c]n1 + fluorine atom ([F])	551

N#CC=C=CCCCl:

bond	radicals formed	enthalpy of homolysis (kJ/mol)
C-C	[CH2]C=C=CC#N + [CH2]Cl	319
C-C	[CH]=C=CC#N + [CH2]CCl	322
C-Cl	[CH2]CC=C=CC#N + chlorine atom ([Cl])	354
C-H	N#CC=C=[C]CCCl + hydrogen atom ([H])	357
C-H	N#C[C]=C=CCCCl + hydrogen atom ([H])	365
C-H	N#CC=C=C[CH]CCl + hydrogen atom ([H])	367
C-H	N#CC=C=CC[CH]Cl + hydrogen atom ([H])	410
C-C	[C]#N + [CH]=C=CCCCl	456

NCS:

bond	radicals formed	enthalpy of homolysis (kJ/mol)
C-S	[CH2]N + sulfanyl radical ([SH])	289
C-N	amino radical ([NH2]) + [CH2]S	339
S-H	NC[S] + hydrogen atom ([H])	365
C-H	N[CH]S + hydrogen atom ([H])	377
N-H	[NH]CS + hydrogen atom ([H])	421

FC(F)(F)c1nnon1:

bond	radicals formed	enthalpy of homolysis (kJ/mol)
C-C	F[C](F)F + [c]1nnon1	466
C-F	fluorine atom ([F]) + F[C](F)c1nnon1	495